## Computed conformers of C#CC/C(=C/[N+](=O)[O-])C1CC1 (gas phase, atoms numbered as in the SMILES, hydrogens last, ±0.1 kcal/mol)

conformer	shape	relative energy (kcal/mol)
1	C2-C3-C4-C5 113°; C4-C5-N6-O7 -171°; C3-C4-C9-C10 0°	0.00
2	C2-C3-C4-C5 -2°; C4-C5-N6-O7 -41°; C3-C4-C9-C10 130°	0.30
3	C2-C3-C4-C5 122°; C4-C5-N6-O7 40°; C3-C4-C9-C10 -130°	1.20